# Electron affinities of radicals, calculated (isolated molecules, 298.15 K, ±3 kJ/mol)

radical                                   anion                                      electron affinity (kJ/mol)
CC(CN(C1=N[N]N=C1)c1cccnc1)C1CCC(NN)C1    CC(CN(c1cccnc1)c1cn[n-]n1)C1CCC(NN)C1      296.1
CC(CN(c1cccnc1)c1cn[nH]n1)C1CCC([N]N)C1   CC(CN(c1cccnc1)c1cn[nH]n1)C1CCC([N-]N)C1   35.7
CC(CN(c1cccnc1)c1cn[nH]n1)C1CCC(N[NH])C1  CC(CN(c1cccnc1)c1cn[nH]n1)C1CCC(N[NH-])C1  27.1
C=C(C)C([NH])(O)CCc1ccccc1                C=C(C)C([NH-])(O)CCc1ccccc1                171.2
C=C(C)C(N)([O])CCc1ccccc1                 C=C(C)C(N)([O-])CCc1ccccc1                 236.1
N#C[CH]C(=O)C(O)[N+](=O)[O-]              N#C[CH-]C(=O)C(O)[N+](=O)[O-]              375.3
C=CC1[N]c2nc[nH]c2CC1OC(F)(F)F            C=CC1[N-]c2nc[nH]c2CC1OC(F)(F)F            147.0
C=CC1NC2=C(CC1OC(F)(F)F)[N]C=N2           C=CC1Nc2nc[n-]c2CC1OC(F)(F)F               217.9
[CH2]S(=O)(=O)C=NCN(C)C                   [CH2-]S(=O)(=O)C=NCN(C)C                   258.4